Calculated reaction energies (isolated molecules, 298.15 K, from a machine-learned potential, ±3 kJ/mol):

reaction: ΔH (kJ/mol); Gibbs energy of reaction (kJ/mol); log10 K
- C#CCN(C=O)CSC + C ⇌ C#C + CCN(C=O)CSC: 17.6; 17.2; -3.0
- C#CCN(C=O)CSC + ClCl ⇌ C#CCN(C=O)CSCCl + Cl: -115.5; -111.0; 19.5
- CCC1CC(O)C(=O)O1 + C ⇌ CC + CC1CC(O)C(=O)O1: 11.9; 8.5; -1.5
- CCC1CC(O)C(=O)O1 + ClCl ⇌ CC(Cl)C1CC(O)C(=O)O1 + Cl: -125.8; -123.2; 21.6
- C=C=CCF + O ⇌ OCC=CCF: -78.1; -32.1; 5.6
- C=C=CCF + [H][H] ⇌ C=CCCF: -167.8; -130.6; 22.9
- COCN(C)C=CN + Br ⇌ COCN(C)CC(N)Br: -66.3; -20.5; 3.6
- COCN(C)C=CN + C=CC=C ⇌ COCN(C)C1CC=CCC1N: -144.9; -82.1; 14.4
- CS(=O)C(Br)CO + C ⇌ CCO + CS(=O)CBr: 34.7; 22.7; -4.0
- CS(=O)C(Br)CO + C ⇌ CC(Br)S(C)=O + CO: 30.5; 19.8; -3.5
- CCCC(=O)N(C)CC + C ⇌ CCCC + CCN(C)C=O: 25.9; 18.3; -3.2
- CCCC(=O)N(C)CC + ClCl ⇌ CCCC(=O)N(CC)CCl + Cl: -132.0; -128.0; 22.4